# Heats of reaction (calculated, isolated molecules, 298.15 K, ±3 kJ/mol)

{"reaction": "CSCNC(=O)C(N)O + chlorine (ClCl) -> NC(O)C(=O)NCSCCl + hydrogen chloride (Cl)", "type": "chlorination of a saturated carbon", "heat_of_reaction_kj_per_mol": -111}
{"reaction": "CSCNC(=O)C(N)O + methane (C) -> CC(N)O + CSCNC=O", "type": "exchange of groups with methane", "heat_of_reaction_kj_per_mol": 46}
{"reaction": "CSCNC(=O)C(N)O -> CSCNC(=O)C(N)=O + hydrogen ([H][H])", "type": "loss of hydrogen from the alcohol", "heat_of_reaction_kj_per_mol": 8}
{"reaction": "CSCNC(=O)C(N)O + water (O) -> CSCN + NC(O)C(=O)O", "type": "hydrolysis of the C(=O)-N bond", "heat_of_reaction_kj_per_mol": 41}
{"reaction": "CSCNC(=O)C(N)O + chlorine (ClCl) -> CSC(Cl)NC(=O)C(N)O + hydrogen chloride (Cl)", "type": "chlorination of a saturated carbon", "heat_of_reaction_kj_per_mol": -114}
{"reaction": "CSCNC(=O)C(N)O + hydrogen peroxide (OO) -> CS(=O)CNC(=O)C(N)O + water (O)", "type": "oxidation of the sulfur atom with hydrogen peroxide", "heat_of_reaction_kj_per_mol": -217}
{"reaction": "CSCNC(=O)C(N)O + methane (C) -> CSCNC(C)=O + NCO", "type": "exchange of groups with methane", "heat_of_reaction_kj_per_mol": 39}
{"reaction": "CSCNC(=O)C(N)S + chlorine (ClCl) -> CSC(Cl)NC(=O)C(N)S + hydrogen chloride (Cl)", "type": "chlorination of a saturated carbon", "heat_of_reaction_kj_per_mol": -114}
{"reaction": "CSCNC(=O)C(N)S + methane (C) -> CSCNC(C)=O + NCS", "type": "exchange of groups with methane", "heat_of_reaction_kj_per_mol": 23}
{"reaction": "CSCNC(=O)C(N)S + methane (C) -> CC(N)S + CSCNC=O", "type": "exchange of groups with methane", "heat_of_reaction_kj_per_mol": 36}
{"reaction": "CSCNC(=O)C(N)S + hydrogen peroxide (OO) -> CS(=O)CNC(=O)C(N)S + water (O)", "type": "oxidation of the sulfur atom with hydrogen peroxide", "heat_of_reaction_kj_per_mol": -220}
{"reaction": "CSCNC(=O)C(N)S + water (O) -> CSCN + NC(S)C(=O)O", "type": "hydrolysis of the C(=O)-N bond", "heat_of_reaction_kj_per_mol": 34}
{"reaction": "CSCNC(=O)C(N)S + chlorine (ClCl) -> CSCNC(=O)C(N)(S)Cl + hydrogen chloride (Cl)", "type": "chlorination of a saturated carbon", "heat_of_reaction_kj_per_mol": -116}
{"reaction": "CSCNC(=O)C(N)S(C)(=O)=O + chlorine (ClCl) -> CSC(Cl)NC(=O)C(N)S(C)(=O)=O + hydrogen chloride (Cl)", "type": "chlorination of a saturated carbon", "heat_of_reaction_kj_per_mol": -113}
{"reaction": "CSCNC(=O)C(N)S(C)(=O)=O + methane (C) -> CS(=O)(=O)CN + CSCNC(C)=O", "type": "exchange of groups with methane", "heat_of_reaction_kj_per_mol": 28}
{"reaction": "CSCNC(=O)C(N)S(C)(=O)=O + chlorine (ClCl) -> CSCNC(=O)C(N)(Cl)S(C)(=O)=O + hydrogen chloride (Cl)", "type": "chlorination of a saturated carbon", "heat_of_reaction_kj_per_mol": -109}
{"reaction": "CSCNC(=O)C(N)S(C)(=O)=O + methane (C) -> CC(N)S(C)(=O)=O + CSCNC=O", "type": "exchange of groups with methane", "heat_of_reaction_kj_per_mol": 38}
{"reaction": "CSCNC(=O)C(N)S(C)(=O)=O + hydrogen peroxide (OO) -> CS(=O)CNC(=O)C(N)S(C)(=O)=O + water (O)", "type": "oxidation of the sulfur atom with hydrogen peroxide", "heat_of_reaction_kj_per_mol": -209}
{"reaction": "CSCNC(=O)C(N)S(C)(=O)=O + water (O) -> CS(=O)(=O)C(N)C(=O)O + CSCN", "type": "hydrolysis of the C(=O)-N bond", "heat_of_reaction_kj_per_mol": 47}